Proton affinities (computed, isolated molecules, 298.15 K, machine-learned potential, ±0.4 kcal/mol):

**N#CC=[O+][O-]**

| ion formed | atom | proton affinity (kcal/mol) |
| --- | --- | --- |
| [NH+]#CC=[O+][O-] | N | 170.4 |
| N#CC=[OH+2][O-] | O | 117.9 |

**N#Cc1ccc(C=[O+][O-])cc1**

| ion formed | atom | proton affinity (kcal/mol) |
| --- | --- | --- |
| [NH+]#Cc1ccc(C=[O+][O-])cc1 | N | 189.0 |
| N#Cc1ccc(C=[OH+2][O-])cc1 | O | 150.6 |

**NCC=[O+][O-]**

| ion formed | atom | proton affinity (kcal/mol) |
| --- | --- | --- |
| [NH3+]CC=[O+][O-] | N | 213.0 |

**O=CC=[O+][O-]**

| ion formed | atom | proton affinity (kcal/mol) |
| --- | --- | --- |
| [O-][O+]=CC=[OH+] | O | 177.1 |

**[O-][O+]=CBr**

| ion formed | atom | proton affinity (kcal/mol) |
| --- | --- | --- |
| [O-][OH+2]=CBr | O | 133.5 |

**[O-][O+]=CC(F)(F)F**

| ion formed | atom | proton affinity (kcal/mol) |
| --- | --- | --- |
| [O-][OH+2]=CC(F)(F)F | O | 122.0 |

**[O-][O+]=CC1CO1**

| ion formed | atom | proton affinity (kcal/mol) |
| --- | --- | --- |
| [O-][O+]=CC1C[OH+]1 | O | 174.9 |
| [O-][OH+2]=CC1CO1 | O | 140.7 |

**[O-][O+]=CCO**

| ion formed | atom | proton affinity (kcal/mol) |
| --- | --- | --- |
| [O-][OH+2]=CCO | O | 137.3 |